# Calculated torsional profiles (gas phase, the rest relaxed at each angle, atoms numbered as in the SMILES, hydrogens last, ±0.1 kcal/mol)

## FC(F)(F)OC1C=CNC=C1

F1-C2-O5-C6 angle (degrees)  relative energy (kcal/mol)
0                            2.4
15                           2.1
30                           1.1
45                           0.2
60                           0.0
75                           0.2
90                           1.1
105                          2.0
120                          2.4
135                          2.1
150                          1.2
165                          0.2
180                          0.0
195                          0.2
210                          1.2
225                          2.1
240                          2.4
255                          2.0
270                          1.1
285                          0.2
300                          0.0
315                          0.2
330                          1.1
345                          2.1

## CS(=O)(=O)/C=C/c1ccccc1

C1-S2-C5-C6 angle (degrees)  relative energy (kcal/mol)
0                            3.0
15                           3.1
30                           3.3
45                           3.2
60                           2.6
75                           1.6
90                           0.6
105                          0.0
120                          0.0
135                          0.7
150                          1.9
165                          3.4
180                          4.3
195                          3.4
210                          1.9
225                          0.7
240                          0.0
255                          0.0
270                          0.6
285                          1.6
300                          2.6
315                          3.2
330                          3.3
345                          3.1

## N#Cc1ccc(C=C=CCF)cc1

C5-C6-C7-C8 angle (degrees)  relative energy (kcal/mol)
0                            0.0
15                           0.2
30                           0.8
45                           1.9
60                           3.2
75                           4.4
90                           4.9
105                          4.4
120                          3.2
135                          1.9
150                          0.8
165                          0.2
180                          0.0
195                          0.2
210                          0.8
225                          1.9
240                          3.2
255                          4.4
270                          4.9
285                          4.4
300                          3.2
315                          1.9
330                          0.8
345                          0.2